# Computed reaction enthalpies from bond strengths (gas phase, 298.15 K, bond dissociation enthalpies in kcal/mol, machine-learned potential, ±0.6 kcal/mol)

CN(C)c1cccc2cc(C(C)(C)C)[nH]c12 + hydrogen sulfide, S -> methanethiol, CS + CC(C)c1cc2cccc(N(C)C)c2[nH]1; broken C-C in CN(C)c1cccc2cc(C(C)(C)C)[nH]c12 73.8, S-H in hydrogen sulfide, S 90.9; formed C-S in methanethiol, CS 74.4, C-H in CC(C)c1cc2cccc(N(C)C)c2[nH]1 83.3; ΔH 164.7 - 157.7 = 7.0 kcal/mol

COC(=O)c1cc2cccc(C(=O)O)c2[nH]1 + hydrogen chloride, Cl -> COC(=O)c1[nH]c2c(C(=O)O)cccc2c1Cl + hydrogen, [H][H]; broken C-H in COC(=O)c1cc2cccc(C(=O)O)c2[nH]1 120.9, Cl-H in hydrogen chloride, Cl 103.0; formed C-Cl in COC(=O)c1[nH]c2c(C(=O)O)cccc2c1Cl 101.4, H-H in hydrogen, [H][H] 104.1; ΔH 223.9 - 205.5 = 18.4 kcal/mol

COC(=O)c1cc2cccc(C(=O)OC)c2[nH]1 + methane, C -> COC(=O)c1cccc2cc(C)[nH]c12 + methyl formate, COC=O; broken C-C in COC(=O)c1cc2cccc(C(=O)OC)c2[nH]1 115.5, C-H in methane, C 104.7; formed C-C in COC(=O)c1cccc2cc(C)[nH]c12 111.7, C-H in methyl formate, COC=O 99.4; ΔH 220.2 - 211.1 = 9.1 kcal/mol